Computed geometry (gas phase, Å, at the energy minimum):

52
C20H28N2O2
H -2.918 1.103 0.109
H -3.183 -0.722 4.415
H 1.295 -2.729 3.098
H -0.686 -1.850 1.567
C -3.148 -1.851 2.585
O -1.250 -3.979 3.955
H -4.236 -1.807 2.492
H -1.011 -1.301 5.257
H 5.054 2.678 -4.515
C -2.522 -0.793 1.688
N 2.146 2.875 -3.909
H -3.914 -1.309 0.320
H 1.199 1.759 -5.448
C -0.326 -0.291 -0.589
H 3.405 4.498 -4.265
H 2.992 3.575 -5.729
H -0.999 0.431 3.566
H -2.832 -2.838 2.242
C 0.916 -3.022 4.079
C 2.611 3.946 -4.766
C 4.289 0.373 -2.479
H -3.168 -2.468 4.649
H -1.362 1.297 -1.615
H -0.612 1.148 1.016
C -0.594 -2.967 4.067
H 4.670 -0.448 -1.901
C -1.000 -0.830 1.825
C 1.879 0.463 -1.900
H 1.335 -2.332 4.810
H -2.853 0.201 2.043
H 0.799 0.128 1.191
C -1.554 0.259 -1.331
C -2.845 0.204 -0.517
C 3.038 0.896 -2.596
N -2.954 -0.996 0.309
H 1.234 -4.038 4.288
C -0.251 0.122 0.893
C 3.164 2.001 -3.525
H -1.670 -0.309 -2.255
H 0.455 -0.527 3.392
H -3.689 0.236 -1.206
O 5.177 1.050 -3.233
H 1.785 4.625 -4.963
C -0.630 -0.559 3.283
C -1.244 -1.598 4.227
H 0.626 1.436 -3.797
H -0.387 -1.382 -0.615
C -2.757 -1.659 4.047
C 0.886 0.106 -1.309
C 0.977 2.211 -4.472
H 0.184 2.946 -4.601
C 4.479 2.036 -3.876
SMILES: CC(=O)[C@@H]1CC[C@@H]2NCC[C@@H](C#Cc3cocc3N(C)C)C[C@H]2C1

45
C16H23NO4S
H -1.329 -3.706 -0.014
C 0.902 -0.710 -0.446
H -0.081 1.477 -2.876
H -3.879 1.254 -0.342
H -2.140 3.163 -1.871
C -0.471 -1.966 1.010
H 1.035 -3.502 0.697
H -1.900 -3.498 1.717
H 1.304 -4.172 3.026
C -3.550 0.325 -0.809
N 2.203 2.533 -1.832
C 2.901 1.276 -1.757
C -1.461 2.884 -1.065
S -0.892 -0.826 2.291
C -0.068 3.534 -1.277
C 0.696 -3.281 2.869
C 1.494 -2.035 3.248
H 1.927 -2.155 4.242
H -1.919 3.198 -0.129
O 2.198 0.158 -2.324
H 1.264 0.084 2.845
C -2.363 0.579 -1.699
H -3.247 -0.347 -0.004
H 3.823 1.327 -2.328
C -1.145 -3.303 0.970
H -1.101 1.005 -0.045
C 0.895 -0.073 -1.824
H 2.317 -1.929 2.542
H 0.335 -0.480 4.238
O -2.326 0.203 -2.851
H 2.075 2.792 -2.805
H -0.007 3.988 -2.267
C 0.098 1.230 -1.824
H 3.117 1.066 -0.711
O 1.748 -0.585 0.399
C 0.904 2.364 -1.205
H -4.361 -0.120 -1.377
H 1.096 2.119 -0.153
C 0.290 -3.191 1.418
H 0.153 4.307 -0.545
C -1.217 1.343 -1.078
C 0.670 -0.738 3.234
O -0.233 -1.430 -0.285
H 0.432 -0.786 -2.504
H -0.187 -3.375 3.502
SMILES: CC(=O)[C@@H]1CC[C@@H]2NCO[C@@H](C(=O)O[C@@]34C[C@@H]3CCCS4)[C@H]21